Computed enthalpies of homolysis (isolated molecules, 298.15 K, some bonds left out, from a machine-learned potential, ±0.02 eV):

CN(C)BC[N+](=O)[O-]

bond: radicals formed | enthalpy of homolysis (eV)
C-N: [CH2]BN(C)C + O=[N+][O-] | 2.451
C-N: methyl radical, [CH3] + C[N]BC[N+](=O)[O-] | 3.882
C-H: [CH2]N(C)BC[N+](=O)[O-] + hydrogen atom, [H] | 4.064
C-H: CN(C)B[CH][N+](=O)[O-] + hydrogen atom, [H] | 4.096
C-B: [BH]N(C)C + [CH2][N+](=O)[O-] | 4.516
B-H: CN(C)[B]C[N+](=O)[O-] + hydrogen atom, [H] | 4.633
B-N: C[N]C + [BH]C[N+](=O)[O-] | 5.767

COBCCN

C-C: [CH2]BOC + [CH2]N | 3.306
C-O: methyl radical, [CH3] + NCCB[O] | 3.372
C-N: [CH2]CBOC + amino radical, [NH2] | 3.679
C-H: COBC[CH]N + hydrogen atom, [H] | 3.968
C-H: COB[CH]CN + hydrogen atom, [H] | 4.062
C-H: [CH2]OBCCN + hydrogen atom, [H] | 4.257
N-H: COBCC[NH] + hydrogen atom, [H] | 4.338
C-B: [BH]OC + [CH2]CN | 4.502
B-H: CO[B]CCN + hydrogen atom, [H] | 4.534
B-O: methoxy radical, C[O] + [BH]CCN | 6.087

COC(=O)BCP(C)C

C-P: [CH2]BC(=O)OC + C[P]C | 2.927
C-P: COC(=O)BC[P]C + methyl radical, [CH3] | 3.044
C-O: methoxy radical, C[O] + CP(C)CB[C]=O | 3.154
C-H: COC(=O)B[CH]P(C)C + hydrogen atom, [H] | 3.582
C-H: [CH2]P(C)CBC(=O)OC + hydrogen atom, [H] | 4.231
C-B: [BH]C(=O)OC + [CH2]P(C)C | 4.324
B-H: COC(=O)[B]CP(C)C + hydrogen atom, [H] | 4.378
C-B: CO[C]=O + [BH]CP(C)C | 4.412

COCBCC=O

C-O: methoxy radical, C[O] + [CH2]BCC=O | 3.298
C-C: [CH2]BCOC + formyl radical, [CH]=O | 3.327
C-H: CO[CH]BCC=O + hydrogen atom, [H] | 3.412
C-O: methyl radical, [CH3] + [O]CBCC=O | 3.477
C-H: COCBC[C]=O + hydrogen atom, [H] | 3.866
C-H: COCB[CH]C=O + hydrogen atom, [H] | 3.939
C-H: [CH2]OCBCC=O + hydrogen atom, [H] | 4.185
C-B: [CH2]OC + [BH]CC=O | 4.258
C-B: [BH]COC + [CH2]C=O | 4.272
B-H: COC[B]CC=O + hydrogen atom, [H] | 4.523

COCBCOC(F)(F)F

C-O: methoxy radical, C[O] + [CH2]BCOC(F)(F)F | 3.277
C-H: CO[CH]BCOC(F)(F)F + hydrogen atom, [H] | 3.436
C-O: methyl radical, [CH3] + [O]CBCOC(F)(F)F | 3.524
C-H: COCB[CH]OC(F)(F)F + hydrogen atom, [H] | 3.733
C-O: [CH2]BCOC + [O]C(F)(F)F | 3.901
C-H: [CH2]OCBCOC(F)(F)F + hydrogen atom, [H] | 4.230
C-B: [CH2]OC + [BH]COC(F)(F)F | 4.335
C-O: COCBC[O] + F[C](F)F | 4.440
C-B: [BH]COC + [CH2]OC(F)(F)F | 4.526
B-H: COC[B]COC(F)(F)F + hydrogen atom, [H] | 4.599
C-F: COCBCO[C](F)F + fluorine atom, [F] | 5.594

COCB[SiH3]

C-O: methoxy radical, C[O] + [CH2]B[SiH3] | 3.256
C-H: CO[CH]B[SiH3] + hydrogen atom, [H] | 3.287
Si-H: COCB[SiH2] + hydrogen atom, [H] | 3.489
B-Si: [BH]COC + [SiH3] | 3.786
C-H: [CH2]OCB[SiH3] + hydrogen atom, [H] | 4.171
B-H: COC[B][SiH3] + hydrogen atom, [H] | 4.409

COCBc1ccc(OC)cc1

C-O: COCBc1ccc([O])cc1 + methyl radical, [CH3] | 2.899
C-O: methoxy radical, C[O] + [CH2]Bc1ccc(OC)cc1 | 3.289
C-O: methyl radical, [CH3] + COc1ccc(BC[O])cc1 | 3.408
C-H: CO[CH]Bc1ccc(OC)cc1 + hydrogen atom, [H] | 3.462
C-H: [CH2]OCBc1ccc(OC)cc1 + hydrogen atom, [H] | 4.163
C-H: [CH2]Oc1ccc(BCOC)cc1 + hydrogen atom, [H] | 4.249
C-B: [CH2]OC + [BH]c1ccc(OC)cc1 | 4.259
C-O: COCBc1cc[c]cc1 + methoxy radical, C[O] | 4.465
B-H: COC[B]c1ccc(OC)cc1 + hydrogen atom, [H] | 4.555
C-H: COCBc1[c]cc(OC)cc1 + hydrogen atom, [H] | 4.882
C-H: COCBc1c[c]c(OC)cc1 + hydrogen atom, [H] | 4.932
C-B: [BH]COC + COc1cc[c]cc1 | 5.329

COc1ccc(BCC2CO2)cc1

C-O: methyl radical, [CH3] + [O]c1ccc(BCC2CO2)cc1 | 2.912
C-C: [CH2]Bc1ccc(OC)cc1 + [CH]1CO1 | 3.819
C-H: COc1ccc(B[CH]C2CO2)cc1 + hydrogen atom, [H] | 3.820
C-H: [CH2]Oc1ccc(BCC2CO2)cc1 + hydrogen atom, [H] | 4.251
C-B: [BH]c1ccc(OC)cc1 + [CH2]C1CO1 | 4.373
C-H: COc1ccc(BC[C]2CO2)cc1 + hydrogen atom, [H] | 4.440
C-O: methoxy radical, C[O] + B(CC1CO1)c1cc[c]cc1 | 4.470
C-H: COc1ccc(BCC2[CH]O2)cc1 + hydrogen atom, [H] | 4.481
B-H: COc1ccc([B]CC2CO2)cc1 + hydrogen atom, [H] | 4.537
C-H: COc1c[c]c(BCC2CO2)cc1 + hydrogen atom, [H] | 4.832
C-H: COc1[c]cc(BCC2CO2)cc1 + hydrogen atom, [H] | 4.872
C-B: COc1cc[c]cc1 + [BH]CC1CO1 | 5.276